Computed conformers of C=CCCC(=O)/N=C\C#N (gas phase, atoms numbered as in the SMILES, hydrogens last, ±0.1 kcal/mol)

| conformer | shape | energy above the lowest (kcal/mol) |
| --- | --- | --- |
| 1 | C1-C2-C3-C4 -115°; C2-C3-C4-C5 -69°; C3-C4-C5-O6 -16°; C4-C5-N7-C8 -108° | 0.00 |
| 2 | C1-C2-C3-C4 117°; C2-C3-C4-C5 179°; C3-C4-C5-O6 -2°; C4-C5-N7-C8 -99° | 0.22 |
| 3 | C1-C2-C3-C4 5°; C2-C3-C4-C5 63°; C3-C4-C5-O6 -145°; C4-C5-N7-C8 -128° | 0.22 |
| 4 | C1-C2-C3-C4 -118°; C2-C3-C4-C5 -175°; C3-C4-C5-O6 2°; C4-C5-N7-C8 -97° | 0.23 |
| 5 | C1-C2-C3-C4 104°; C2-C3-C4-C5 -72°; C3-C4-C5-O6 -34°; C4-C5-N7-C8 -120° | 0.39 |